Heats of reaction, calculated (gas phase, 298.15 K, from a machine-learned potential, ±3 kJ/mol)

reaction	type	heat of reaction (kJ/mol)
C#CC1CC(=O)N(N)C1 + ClCl (chlorine) -> C#CC1CN(N)C(=O)C1Cl + Cl (hydrogen chloride)	chlorination of a saturated carbon	-108.8
C#CC1CC(=O)N(N)C1 + ClCl (chlorine) -> C#CC1(Cl)CC(=O)N(N)C1 + Cl (hydrogen chloride)	chlorination of a saturated carbon	-112.1
C#CC1CC(=O)N(N)C1 + C (methane) -> C#C (acetylene) + CC1CC(=O)N(N)C1	exchange of groups with methane	23.2
C#CC1CC(=O)N(N)C1 + [H][H] (hydrogen) -> C=CC1CC(=O)N(N)C1	hydrogenation of the C#C bond to C=C	-172.6